Computed reaction enthalpies from bond strengths (isolated molecules, 298.15 K, bond dissociation enthalpies in kJ/mol, machine-learned potential, ±3 kJ/mol)

CC#CC1C=CCCC1Cc1ccccc1 + Br → BrCc1ccccc1 + CC#CC1C=CCCC1
Broken: C-C in CC#CC1C=CCCC1Cc1ccccc1 331.9, Br-H in Br 364.7
Formed: C-Br in BrCc1ccccc1 244.8, C-H in CC#CC1C=CCCC1 419.5
ΔH = 696.6 - 664.3 = 32.3 kJ/mol